**Enthalpies of isomers (calculated, gas phase, 298.15 K)**

C12H21NO2 (±1 kJ/mol):

| isomer | enthalpy above the lowest of these (kJ/mol) |
| --- | --- |
| CCO[C@@H]1[C@@H]2CC[C@@H](C)[C@]2(C(C)=O)N1C | 3.2 |
| CCO[C@@H]1[C@H]2CC[C@@H](C)[C@@]2(C(C)=O)N1C | 0.0 |

C8H13NO3 (±0.9 kJ/mol):

| isomer | enthalpy above the lowest of these (kJ/mol) |
| --- | --- |
| O=C[C@@H]1CCC[C@@H](O)[C@@H]1/C=N\O | 11.9 |
| O=C[C@@H]1CCC[C@@H](O)[C@H]1/C=N\O | 11.6 |
| O=C[C@@H]1CCC[C@@H](O)[C@@H]1/C=N/O | 8.6 |
| O=C[C@@H]1CCC[C@@H](O)[C@H]1/C=N/O | 0.0 |

C10H13Cl (±2 kJ/mol):

| isomer | enthalpy above the lowest of these (kJ/mol) |
| --- | --- |
| CC(C)(C)c1ccccc1Cl | 22.6 |
| CC(C)(C)c1ccc(Cl)cc1 | 7.9 |
| CC(C)(C)c1cccc(Cl)c1 | 6.8 |
| Cc1cccc(C(C)C)c1Cl | 0.0 |

C15H13Cl (±1.1 kJ/mol):

| isomer | enthalpy above the lowest of these (kJ/mol) |
| --- | --- |
| CC#C/C=C/C=C\C=C/c1ccc(Cl)cc1 | 16.8 |
| CC#C/C=C/C=C/C=C\c1ccc(Cl)cc1 | 10.2 |
| CC#C/C=C/C=C\C=C\c1ccc(Cl)cc1 | 6.0 |
| CC#C/C=C/C=C/C=C/c1ccc(Cl)cc1 | 0.0 |

C11H18O2Si (±1 kJ/mol):

| isomer | enthalpy above the lowest of these (kJ/mol) |
| --- | --- |
| COC(=O)/C=C/C=C\C=C/[Si](C)(C)C | 15.1 |
| COC(=O)/C=C/C=C/C=C\[Si](C)(C)C | 7.3 |
| COC(=O)/C=C/C=C\C=C\[Si](C)(C)C | 6.2 |
| COC(=O)/C=C/C=C/C=C/[Si](C)(C)C | 0.0 |

C10H12N4O5S (±1.3 kJ/mol):

| isomer | enthalpy above the lowest of these (kJ/mol) |
| --- | --- |
| CS(=O)(=O)[C@@H](COC(N)=O)[C@@H]1C[C@@H]1C#Cc1nnon1 | 5.5 |
| CS(=O)(=O)[C@@H](COC(N)=O)[C@@H]1C[C@H]1C#Cc1nnon1 | 5.5 |
| CS(=O)(=O)[C@@H](COC(N)=O)[C@H]1C[C@@H]1C#Cc1nnon1 | 3.3 |
| CS(=O)(=O)[C@@H](COC(N)=O)[C@H]1C[C@H]1C#Cc1nnon1 | 0.0 |